Geometry (calculated, isolated molecules, Å, at the energy minimum)

34
C12H21N
C -1.7083 -0.4627 -0.9922
C 1.0425 1.0646 2.7455
C 0.4335 0.6096 1.4008
H 0.1024 -0.6933 3.6515
H -3.1727 0.8418 -1.9085
H -0.6495 0.5405 1.5346
H 1.7814 1.6889 0.1551
C 0.2656 -2.0141 -0.3799
C 0.7563 1.3108 0.1020
C 1.0437 -0.4230 3.1709
H 0.2291 0.8384 -3.2751
C 0.1113 1.3583 -2.3117
C 1.0117 -0.7880 1.6712
H -2.1015 0.0076 -3.0453
H 1.6484 0.1370 -1.4743
H -1.8820 -0.0175 -0.0126
H 2.0605 1.4299 2.6026
H -0.8306 -1.8421 1.4802
C 0.2056 -1.9474 1.1435
C 0.6427 0.4610 -1.1896
C -0.2343 -0.8104 -1.1923
N -1.2809 1.6946 -2.0378
H 0.4867 1.7770 3.3516
C -2.1440 0.5205 -2.0706
H -0.3056 -2.8844 -0.7154
H 0.6869 2.2841 -2.3576
H -1.6082 2.3857 -2.6977
H 2.0383 -0.8346 1.2897
H 0.5730 -2.8936 1.5501
H 0.1032 2.1789 -0.0024
H 1.3041 -2.2005 -0.6729
H -0.1655 -1.1603 -2.2321
H -2.3160 -1.3690 -1.0555
H 1.8722 -0.7885 3.7740
SMILES: C1C[C@@H]2CC[C@@H]3CC[C@H]3C[C@@H]2CN1

34
C12H21N
H 0.5661 -1.5381 -0.6281
H 1.6632 -0.4344 3.8043
C -0.5187 -0.9192 3.3576
H -0.2883 0.3834 -4.3448
H -1.0947 -2.2758 0.8370
H 0.4607 1.7812 1.0477
C 1.1053 0.9222 0.8282
C -0.3169 0.5030 -3.2618
H 1.1943 -1.1354 1.4762
C 0.0979 -0.6388 -1.0392
H 2.1270 1.2514 1.0342
C -1.3488 -0.6076 -0.5069
H -2.5728 -1.3615 1.1073
H 1.1344 -1.0248 -2.8941
H 0.5771 0.9593 3.6062
H 1.9932 0.2978 -1.0241
H -1.7220 0.4192 -0.4550
C 0.7741 -0.0678 3.2959
C 0.5702 1.8164 -1.4535
C 0.7051 -0.1976 1.7585
H -1.2840 0.5382 1.9789
H -1.3507 0.7394 -2.9947
H -0.5236 -1.6131 -2.8686
H -0.4203 2.1332 -1.1116
C -0.8060 -0.4468 1.9185
H -0.2810 -1.9836 3.3778
H 1.4430 1.5090 -3.2569
C 0.1184 -0.7820 -2.5669
H -1.9909 -1.1248 -1.2243
H -1.2503 -0.6974 4.1314
C 0.9914 0.5690 -0.6702
C -1.5113 -1.2641 0.8667
N 0.5053 1.6536 -2.9001
H 1.2537 2.6366 -1.2257
SMILES: C1C[C@@H]2CC[C@H]3CC[C@@H]3C[C@@H]2CN1

45
C14H27NO2S
C -0.2408 0.2106 0.6195
H 0.8910 -0.0383 3.2690
H -0.1602 1.3771 3.1101
O 2.0266 0.7427 -1.9810
H 1.2633 2.5342 -0.1978
H 2.4611 -0.7422 1.3774
H 0.8280 -2.1357 -1.7960
H -3.0979 -0.1155 0.7410
H -0.4875 -3.2204 -0.1122
C 0.4125 -2.7079 0.2269
C -1.4764 -0.9056 -1.3288
H 0.6288 -1.0594 -3.6981
H 1.1937 -3.4640 0.3156
C -2.5772 0.1438 -1.3228
H 1.5738 1.5785 3.2750
C -0.0868 -0.4365 -0.8279
H -3.5054 -0.3181 -1.6637
H 1.0829 -1.8505 2.0901
H 1.8657 -1.3567 -0.6290
H -3.4746 1.4840 0.1114
O -0.1300 1.9504 -2.0758
C 0.1402 -2.0813 1.5846
H 3.1174 0.8461 1.7066
C 0.2484 -0.0432 -3.6591
C 1.1679 2.4078 0.8760
H -0.8124 0.0042 -3.8796
N -0.7323 -0.9288 1.4173
H -1.1297 2.0777 -0.0039
C 0.8026 0.9528 2.8250
H 2.0747 2.8031 1.3360
H 2.7384 0.3985 0.0528
H 0.3363 3.0191 1.2213
C 0.8431 -1.6679 -0.8085
S 0.5928 0.7071 -2.0868
H -1.5462 1.5904 1.6261
C -2.7358 0.6811 0.0901
H -1.7830 -1.7007 -0.6540
C -1.4095 1.2248 0.6063
H -1.3616 -1.3631 -2.3117
C 2.4072 0.3014 1.0814
H -0.3868 -2.7977 2.2162
H 0.8058 0.5860 -4.3500
H -2.3462 0.9621 -2.0055
H -1.0435 -0.5859 2.3146
C 1.0217 0.9360 1.3017
SMILES: CC(C)(C)[C@@]12CCCC[C@]1(S(C)(=O)=O)CCCN2

29
C11H16O2
H 3.8484 -0.3275 1.5081
C -3.1350 -0.1111 -0.0248
H 0.1001 1.2349 -2.5799
H -3.3386 -1.9706 1.1349
C 0.4520 1.9026 -0.5778
C -1.6455 -0.1889 -0.2192
C -0.1628 -2.0918 0.3957
C 3.1170 0.3183 -0.9087
H 0.3064 -1.4960 1.1691
O -3.9346 -1.0798 -0.7004
H -1.6032 -2.1828 -1.1392
H 0.1965 -3.1022 0.2617
C 1.5521 1.8782 0.1868
C -1.1406 -1.5928 -0.3580
H 2.8156 0.6646 -1.8869
C 3.0630 0.4222 1.5724
H 0.6104 -0.0444 -1.4716
O -1.3729 0.5683 -1.3950
C 0.0096 0.8622 -1.5595
H 2.2383 0.0150 2.1598
C 2.5935 0.8386 0.2074
H -3.5312 0.8971 -0.0704
H -4.7876 -0.8402 1.2328
H 3.4493 1.2824 2.1219
C -3.8726 -1.1211 0.7282
H -1.1637 0.2869 0.6450
H -0.2324 2.7371 -0.4697
H 3.8802 -0.4465 -0.8611
H 1.6884 2.6874 0.8980
SMILES: C=C[C@@H](OC/C=C\C(=C)C)[C@@H]1CO1

29
C11H16O2
C -2.4430 1.4099 0.0055
H 2.9877 -2.6851 1.1413
H -4.8086 1.2193 -1.4184
H -4.5937 -0.4585 -1.9324
H 2.0854 -0.9869 -1.3146
C -1.1910 1.4610 0.4791
H -3.5884 -1.8338 -0.2919
O 1.0677 0.8354 0.3971
C 2.0714 -1.2599 -0.2646
H 1.9249 -0.5059 1.7023
C -3.0462 -0.9816 0.0944
H -2.4378 -1.1378 0.9731
H 2.7525 2.4759 -0.0193
H -0.2945 -0.1345 1.5997
O 1.1955 -2.3470 0.0523
C 2.0808 -0.0945 0.6935
C -4.0687 0.4526 -1.6547
H -2.9898 2.3446 -0.0619
C 3.5918 1.8556 0.2562
H 4.2604 -0.0243 0.9057
H -3.5043 0.8080 -2.5176
C -3.1607 0.2227 -0.4800
C 2.6064 -2.5584 0.1350
H 3.0161 -3.2208 -0.6156
C -0.2418 0.3179 0.6007
H -0.7916 2.4154 0.8000
H -0.4748 -0.4675 -0.1215
H 4.5822 2.2854 0.2244
C 3.4122 0.5925 0.6323
SMILES: C=C[C@@H](OC/C=C\C(=C)C)[C@H]1CO1

28
C12H14ClN
C -3.5251 -1.7361 1.9891
N 0.6908 0.2369 -1.5182
C 3.2616 3.4761 -2.1628
C -1.2554 -1.2443 1.1214
H 2.8867 0.1967 -2.8996
H -1.3633 -2.7096 3.4279
C -0.7320 -1.0356 -0.0935
H -2.3074 -4.0535 2.7861
H 4.4531 2.0943 -3.2856
C -1.6050 -3.2641 2.5195
H -0.6903 -3.7262 2.1517
C 3.5567 2.2282 -2.6988
C 1.2513 2.6099 -1.1859
C 1.5391 1.3450 -1.7030
H -0.9819 -1.6729 -0.9331
C 2.1098 3.6782 -1.4163
H -0.9719 -0.5762 1.9329
H 0.3385 2.7666 -0.6280
C 0.1914 0.0521 -0.3548
C -2.2169 -2.3339 1.4733
Cl 4.3364 4.8036 -2.4498
H 1.8853 4.6608 -1.0286
H 0.4494 0.6981 0.4915
H -3.3433 -1.1395 2.8847
H -3.9870 -1.0924 1.2422
H -2.4251 -2.9096 0.5684
H -4.2309 -2.5244 2.2495
C 2.6854 1.1717 -2.4801
SMILES: CC(C)/C=C/C=N/c1ccc(Cl)cc1